# Isomers of C12H20N2O6S (calculated, gas phase, 298.15 K, from a machine-learned potential, ±1.3 kJ/mol)

isomer,ΔH relative to the lowest isomer listed (kJ/mol)
CC(=O)N[C@@]1(C(=O)O)CCC[C@@H]2C[C@H](S(N)(=O)=O)OC[C@@H]21,12
CC(=O)N[C@@]1(C(=O)O)CCC[C@@H]2C[C@@H](S(N)(=O)=O)OC[C@@H]21,11
CC(=O)N[C@@]1(C(=O)O)CCC[C@@H]2C[C@@H](S(N)(=O)=O)OC[C@H]21,0